Isomers, calculated (gas phase, 298.15 K, ±0.011 eV)

**C9H16N2O**

isomer,ΔH relative to the lowest isomer listed (eV)
C#CCC/C(=N/CN(C)C)OC,0.140
C#CCC/C(=N\CN(C)C)OC,0.000

**C3H7BrOSi**

isomer,ΔH relative to the lowest isomer listed (eV)
O=C[C@H]([SiH3])CBr,0.232
O[C@H]([SiH3])/C=C\Br,0.922
O=C(C[SiH3])CBr,0.000

**C14H28N2O2SSi**

isomer,ΔH relative to the lowest isomer listed (eV)
COC(=O)[C@H]1C[C@H]([Si](C)(C)C)N(C)[C@H]2CCCN[C@H]2S1,0.123
COC(=O)[C@H]1C[C@@H]([Si](C)(C)C)N(C)[C@@H]2CCCN[C@H]2S1,0.138
COC(=O)[C@H]1C[C@@H]([Si](C)(C)C)N(C)[C@H]2CCCN[C@H]2S1,0.190
COC(=O)[C@H]1C[C@H]([Si](C)(C)C)N(C)[C@@H]2CCCN[C@H]2S1,0.000

**C11H21N3O2**

isomer,ΔH relative to the lowest isomer listed (eV)
CC(=O)[C@H]1CC[C@@H](N(C)[C@]2(N)C[C@H]2CN)O1,0.049
CC(=O)[C@H]1CC[C@H](N(C)[C@@]2(N)C[C@@H]2CN)O1,0.000
CC(=O)[C@H]1CC[C@H](N(C)[C@]2(N)C[C@@H]2CN)O1,0.063
CC(=O)[C@H]1CC[C@H](N(C)[C@]2(N)C[C@H]2CN)O1,0.068

**C9H17NSi**

isomer,ΔH relative to the lowest isomer listed (eV)
C[Si](C)(C)/C=C/C=N/C1CC1,0.000
C[Si](C)(C)/C=C/C=N\C1CC1,0.154
C[Si](C)(C)/C=C\C=N/C1CC1,0.256
C[Si](C)(C)/C=C\C=N\C1CC1,0.093

**C12H11NO**

isomer,ΔH relative to the lowest isomer listed (eV)
C#C[C@H]1NC(=O)[C@H]1Cc1ccccc1,0.054
C#C[C@H]1NC(=O)[C@@H]1Cc1ccccc1,0.000